Relaxed molecules, computed positions (Å). Atoms in no particular order

27
C12H10N2O2S
C -0.988 -0.180 -2.387
C 1.549 1.782 1.249
N 0.718 0.734 -1.034
C -0.837 -0.803 2.673
O 2.122 0.830 -0.955
C -1.462 -0.874 -3.473
H -1.899 -1.006 2.733
C 0.988 0.565 1.944
H 0.744 2.354 0.798
C 2.571 1.395 0.208
C -0.379 0.327 2.008
H 1.164 -0.337 -2.740
H -3.446 -1.448 -4.265
C 1.275 -1.459 3.193
C -3.443 -0.310 -2.431
H -0.813 -1.310 -4.219
N -0.038 -1.696 3.262
H 2.084 2.405 1.963
H -4.491 -0.210 -2.199
S -2.273 0.381 -1.392
H 1.914 -2.189 3.674
C 1.832 -0.358 2.555
H 2.906 -0.227 2.534
C 0.402 0.063 -2.076
H -1.079 1.003 1.538
C -2.877 -0.948 -3.498
O 3.754 1.515 0.339

SMILES: O=C(Cc1ccncc1)O/N=C/c1cccs1

23
C7H14FN
C 0.913 -0.032 -0.184
F -1.806 0.812 1.933
H -1.909 1.682 0.123
C -1.170 1.192 0.759
H 1.056 2.132 -0.527
H -2.929 -1.566 0.864
H 1.069 -2.185 -0.364
H 2.360 1.184 -1.226
C 1.644 0.024 1.162
C 1.288 1.193 -1.028
C -2.723 -1.031 -0.062
H 2.721 0.036 0.994
H -3.179 -0.042 0.017
H 0.767 1.175 -1.986
H 2.412 -1.276 -1.084
H 1.402 -0.851 1.766
H 1.388 0.914 1.737
H -3.194 -1.577 -0.875
N -1.290 -1.023 -0.291
H -0.405 1.915 1.026
C -0.587 -0.026 0.068
H 0.838 -1.359 -1.895
C 1.332 -1.292 -0.927

SMILES: C/N=C(\CF)C(C)(C)C

24
C7H13NO2S
H 2.331 0.446 2.068
H 1.104 2.843 0.344
H -1.644 -0.800 1.701
H 2.650 -1.153 1.387
C 2.781 -0.085 1.232
H 1.640 3.177 -1.318
C -2.893 -2.479 0.086
C -1.191 -0.678 0.717
C 0.852 0.087 -0.090
H -0.376 -0.141 -1.827
H -3.631 -1.678 0.112
H 3.832 0.167 1.133
O -0.710 -2.408 -0.870
H 0.391 4.188 -0.567
C 0.336 0.570 -1.416
O 2.177 0.314 0.003
C 0.790 3.179 -0.641
S -0.538 2.151 -1.288
H 1.167 0.668 -2.110
H -3.122 -3.180 -0.709
N 0.218 -0.430 0.879
H -2.937 -2.993 1.046
C -1.507 -1.919 -0.104
H -1.722 0.154 0.235

SMILES: CO/C(CSC)=N/CC(C)=O

16
C5H9ClO
C 0.143 0.077 -0.692
C -0.786 -1.094 -0.661
C -0.329 -2.115 0.377
H 0.682 -2.462 0.138
O -0.386 -1.599 1.691
H -1.795 -0.767 -0.412
H -1.107 1.454 0.280
H -0.991 -2.979 0.364
H -0.816 -1.578 -1.640
C -0.137 1.272 -0.168
C 0.832 2.397 -0.154
H 0.098 -0.769 1.706
Cl 1.314 2.786 1.536
H 0.408 3.313 -0.555
H 1.743 2.150 -0.690
H 1.130 -0.088 -1.119

SMILES: OCC/C=C/CCl

29
C10H15N3O
N 0.286 1.946 -0.994
H -1.738 0.573 -0.003
H -0.326 -2.458 -3.107
H 2.607 -4.382 -2.323
N -1.378 2.119 1.320
C -0.561 2.467 2.469
H 1.328 -4.190 -3.367
H 1.161 1.175 0.761
C 0.712 -0.409 -0.604
C -0.993 0.843 0.747
H 2.978 -2.937 -0.428
H -3.391 1.874 0.823
C 2.129 -2.366 -0.782
O 1.096 2.827 -0.854
H -0.905 3.416 2.877
H -0.976 0.034 1.498
C 1.366 -2.850 -1.844
H 2.420 -0.792 0.634
H -0.618 1.706 3.264
C -2.780 2.092 1.697
H 0.479 2.587 2.178
H -0.890 -0.325 -2.033
H -2.991 1.336 2.469
N 1.649 -4.091 -2.418
C 1.808 -1.157 -0.180
H -3.071 3.066 2.085
C 0.369 0.890 0.068
C 0.274 -2.097 -2.282
C -0.048 -0.897 -1.669

SMILES: CN(C)C[C@H](N=O)c1ccc(N)cc1

14
C4H8N2
H -0.193 -0.574 -2.292
N -1.797 -0.697 -1.089
C -0.518 -0.772 -1.284
C 0.409 -0.996 -0.127
C 0.067 1.270 0.963
H -0.658 1.570 0.207
N -2.920 -0.653 -0.889
H -0.483 0.827 1.795
H 1.634 0.748 -0.420
H 1.800 0.007 1.160
C 1.072 0.281 0.393
H -0.150 -1.469 0.684
H 0.560 2.169 1.329
H 1.176 -1.710 -0.432

SMILES: CCCC=[N+]=[N-]